**Conformers (calculated, gas phase, atoms numbered as in the SMILES, hydrogens last, ±0.1 kcal/mol)**

N#Cc1nc2cnc(CN)cc2s1

conformer,shape,relative energy (kcal/mol)
1,N7-C8-C9-N10 167°; C8-C9-N10-H17 164°,0.00
2,N7-C8-C9-N10 55°; C8-C9-N10-H17 -54°,0.35

N[C@H](C(=O)O)c1ccnc2ccncc12

conformer,shape,relative energy (kcal/mol)
1,H16-N1-C2-C3 -58°; N1-C2-C3-O4 -22°; C2-C3-O5-H19 179°; N1-C2-C6-C7 104°,0.00
2,H16-N1-C2-C3 -154°; N1-C2-C3-O4 12°; C2-C3-O5-H19 -178°; N1-C2-C6-C7 28°,0.12
3,H16-N1-C2-C3 -160°; N1-C2-C3-O4 17°; C2-C3-O5-H19 -178°; N1-C2-C6-C7 -120°,0.23
4,H16-N1-C2-C3 100°; N1-C2-C3-O4 -173°; C2-C3-O5-H19 -1°; N1-C2-C6-C7 100°; hydrogen bond O5-H···N1 1.89 Å,0.58
5,H16-N1-C2-C3 79°; N1-C2-C3-O4 5°; C2-C3-O5-H19 -178°; N1-C2-C6-C7 -108°,0.59

COC(=O)[C@H]1CN[C@H]2CC[C@H]21

conformer,shape,relative energy (kcal/mol)
1,C1-O2-C3-O4 0°; O2-C3-C5-C6 172°,0.00
2,C1-O2-C3-O4 -1°; O2-C3-C5-C6 39°,0.90
3,C1-O2-C3-O4 -1°; O2-C3-C5-C6 46°,0.94